**Isomers, calculated (isolated molecules, 298.15 K)**

C19H27N3 (±4 kJ/mol):

isomer: relative enthalpy (kJ/mol)
- CC[C@@H]1C[C@@]2(Cc3ccc4[nH]cnc4c3CN)CCCC[C@@H]12: 0
- CN(Cc1cccc2ccccc12)[C@@H]1NCCN1C(C)(C)C: 41
- C(=C/[C@@H]1[C@@H]2CCCCC[C@@H]2[C@H]2CCNC[C@@H]12)/c1ccncn1: 65
- c1cc(CNc2ccc[nH]2)cc(CNC2CCCCCC2)c1: 68

C13H13NOS (±1.1 kJ/mol):

- C=C[C@@H](CO)S/C=C/c1ccc(C#N)cc1: 0
- C=C[C@@H](CO)S/C=C\c1ccc(C#N)cc1: 3

C10H16N2O3 (±1 kJ/mol):

- C=C(C(=O)OC)[C@@H]1CC[C@@H](/C=N/O)CN1: 0
- C=C(C(=O)OC)[C@@H]1CC[C@H](/C=N/O)CN1: 3
- C=C(C(=O)OC)[C@@H]1CC[C@H](/C=N\O)CN1: 9
- C=C(C(=O)OC)[C@@H]1CC[C@@H](/C=N\O)CN1: 16

C8H8N4O2 (±3 kJ/mol):

- NCc1nc2ccc([N+](=O)[O-])cc2[nH]1: 0
- NCc1ccc2nc([N+](=O)[O-])[nH]c2c1: 45
- C#Cc1nc(N(C)C)cc([N+](=O)[O-])n1: 257

C9H11FN2OS (±3 kJ/mol):

- N[C@@H](C(=O)NCS)c1ccc(F)cc1: 0
- COc1ccc(NC(=S)NCF)cc1: 63
- COCNC(=S)Nc1ccc(F)cc1: 73
- CO[C@@H](F)[C@H](C#N)c1cc(C)sc1N: 94

C9H9FOS (±0.9 kJ/mol):

- O=C1[C@@H](F)CC[C@@H]1c1cccs1: 0
- O=C1[C@H](F)CC[C@@H]1c1cccs1: 2